## Bonds broken and formed, computed (isolated molecules, 298.15 K, bond dissociation enthalpies in kcal/mol, ±0.6 kcal/mol)

CC(=O)OCCCC(F)(F)F + chlorine, ClCl → FC(F)(F)CCCl + CC(=O)OCCl
Broken: C-C in CC(=O)OCCCC(F)(F)F 90.3, Cl-Cl in chlorine, ClCl 57.8
Formed: C-Cl in FC(F)(F)CCCl 83.7, C-Cl in CC(=O)OCCl 80.9
ΔH = 148.1 - 164.6 = -16.5 kcal/mol